## Enthalpies of isomers of C11H10FN3O2 (calculated, gas phase, 298.15 K, machine-learned potential, ±3 kJ/mol)

| isomer | relative enthalpy (kJ/mol) |
| --- | --- |
| Cc1cc(C(N)=O)c2c(F)c(CO)nnc2c1 | 13.3 |
| COc1ccc(NC(=O)n2ccnc2)cc1F | 0.0 |